Proton affinities, calculated (gas phase, 298.15 K, ±0.6 kcal/mol)

CNS(=O)(=O)c1cccc(-c2ccccc2)c1:

ion formed,atom,proton affinity (kcal/mol)
CNS(=O)(=[OH+])c1cccc(-c2ccccc2)c1,O,200.0

CNS(=O)(=O)c1cccc(Br)c1:

ion formed,atom,proton affinity (kcal/mol)
CNS(=O)(=[OH+])c1cccc(Br)c1,O,195.3

CNS(=O)(=O)c1cccc(C#N)c1:

ion formed,atom,proton affinity (kcal/mol)
CNS(=O)(=[OH+])c1cccc(C#N)c1,O,191.1
CNS(=O)(=O)c1cccc(C#[NH+])c1,N,191.0